# Conformers of CSc1cscc1C=O (calculated, isolated molecules, atoms numbered as in the SMILES, hydrogens last, ±0.1 kcal/mol)

conformer: shape, relative energy (kcal/mol)
- 1: C1-S2-C3-C4 -118°; C6-C7-C8-O9 175°, 0.00
- 2: C1-S2-C3-C4 53°; C6-C7-C8-O9 2°, 0.64